**Enthalpies of isomers, computed (isolated molecules, 298.15 K)**

**C7H10O4S (±0.2 kcal/mol)**

isomer,enthalpy above the lowest of these (kcal/mol)
CS(=O)(=O)CC(=O)/C=C\[C@H]1CO1,1.8
CS(=O)(=O)CC(=O)/C=C/[C@H]1CO1,0.0

**C11H11Cl (±0.2 kcal/mol)**

isomer,enthalpy above the lowest of these (kcal/mol)
Clc1ccc(/C=C/C2CC2)cc1,0.0
Clc1ccc(/C=C\C2CC2)cc1,0.4

**C14H18Cl2N2O2 (±0.3 kcal/mol)**

isomer,enthalpy above the lowest of these (kcal/mol)
OC[C@H](NO)[C@H]1[C@H](Cl)[C@H]2CCc3ncc(Cl)cc3C[C@H]21,1.6
OC[C@H](NO)[C@H]1[C@H](Cl)[C@@H]2CCc3ncc(Cl)cc3C[C@H]21,5.7
OC[C@H](NO)[C@H]1[C@H](Cl)[C@H]2CCc3ncc(Cl)cc3C[C@@H]21,0.0
OC[C@H](NO)[C@H]1[C@@H](Cl)[C@H]2CCc3ncc(Cl)cc3C[C@@H]21,2.5

**C8H18N3OPS (±0.2 kcal/mol)**

isomer,enthalpy above the lowest of these (kcal/mol)
CC(=O)N[C@H]1CC[C@](NN)(P(C)C)S1,1.6
CC(=O)N[C@H]1CC[C@@](NN)(P(C)C)S1,0.0

**C12H19ClF3NO2S (±0.3 kcal/mol)**

isomer,enthalpy above the lowest of these (kcal/mol)
CC(C)[C@]1([C@H](C)O)CS[C@@](C(N)=O)(C(F)(F)F)[C@H](Cl)C1,0.0
CC(C)[C@]1([C@@H](C)O)CS[C@](C(N)=O)(C(F)(F)F)[C@H](Cl)C1,2.5

**C7H14O3 (±0.2 kcal/mol)**

isomer,enthalpy above the lowest of these (kcal/mol)
OCC/C=C(/O)CCCO,1.3
OCC/C=C(\O)CCCO,0.0

**C19H35NO2S2 (±0.3 kcal/mol)**

isomer,enthalpy above the lowest of these (kcal/mol)
CN(C)[C@H]1SCCCC[C@H]2[C@@H](CO[C@@H]3CSC[C@@H](O)C3)CCC[C@@H]21,0.0
CN(C)[C@H]1SCCCC[C@H]2[C@H](CO[C@@H]3CSC[C@@H](O)C3)CCC[C@H]21,4.5
CN(C)[C@H]1SCCCC[C@H]2[C@H](CO[C@H]3CSC[C@H](O)C3)CCC[C@H]21,0.8
CN(C)[C@H]1SCCCC[C@H]2[C@@H](CO[C@@H]3CSC[C@@H](O)C3)CCC[C@H]21,5.9

**C13H12FNO2 (±0.7 kcal/mol)**

isomer,enthalpy above the lowest of these (kcal/mol)
C=C(C)[C@H]1C(=O)NC(=O)[C@@H]1c1ccc(F)cc1,0.0
O=[N+]([O-])c1ccc([C@@H]2C=C[C@H](CF)C=C2)cc1,92.2